Calculated deprotonation enthalpies (gas phase, 298.15 K, ±0.5 kcal/mol)

C#CC=NCNC(C)=O

ion formed	atom	deprotonation enthalpy (kcal/mol)
C#CC=NC[N-]C(C)=O	N	351.1
[C-]#CC=NCNC(C)=O	C	356.3
C#CC=NCNC([CH2-])=O	C	372.7

ClC1CCNCC1

ion formed	atom	deprotonation enthalpy (kcal/mol)
ClC1CC[N-]CC1	N	382.4

C1CNCC2CCC2C1

ion formed	atom	deprotonation enthalpy (kcal/mol)
C1C[N-]CC2CCC2C1	N	389.1

O=C(O)OCC1CO1

ion formed	atom	deprotonation enthalpy (kcal/mol)
O=C([O-])OCC1CO1	O	334.3

NC(=O)c1csc(N)n1

ion formed	atom	deprotonation enthalpy (kcal/mol)
[NH-]c1nc(C(N)=O)cs1	N	345.2
[NH-]C(=O)c1csc(N)n1	N	361.9

O=CCC(=O)C(F)(F)F

ion formed	atom	deprotonation enthalpy (kcal/mol)
O=C[CH-]C(=O)C(F)(F)F	C	320.8